Enthalpies of isomers of C11H15P (computed, isolated molecules, 298.15 K, machine-learned potential, ±0.02 eV)

{"isomer": "CP(C)C1Cc2ccccc2C1", "delta_h_relative_to_the_lowest_isomer_listed_ev": 0.000}
{"isomer": "Cc1ccc(/C=C/P(C)C)cc1", "delta_h_relative_to_the_lowest_isomer_listed_ev": 0.529}
{"isomer": "C=Cc1cccc(CP(C)C)c1", "delta_h_relative_to_the_lowest_isomer_listed_ev": 0.581}
{"isomer": "C=C(C)C[P@@H]c1ccc(C)cc1", "delta_h_relative_to_the_lowest_isomer_listed_ev": 0.852}
{"isomer": "Cc1ccc(C[P@@H]C2CC2)cc1", "delta_h_relative_to_the_lowest_isomer_listed_ev": 1.181}
{"isomer": "CC#C/C=C/C=C/C=C/P(C)C", "delta_h_relative_to_the_lowest_isomer_listed_ev": 3.030}